# Reaction enthalpies from bond strengths (computed, isolated molecules, 298.15 K, bond dissociation enthalpies in kcal/mol, ±0.6 kcal/mol)

CSc1cc2ccc(O)cc2o1 + CCl (chloromethane) -> C (methane) + CSc1cc2c(Cl)cc(O)cc2o1: ΔH -4.8 kcal/mol
  broken: H-C in CSc1cc2ccc(O)cc2o1 113.6, C-Cl in CCl (chloromethane) 83.6
  formed: H-C in C (methane) 104.7, C-Cl in CSc1cc2c(Cl)cc(O)cc2o1 97.3

CC(=O)Nc1cccc(C(=O)CC(=O)O)c1 + OO (hydrogen peroxide) -> CC(=O)Nc1cccc(C(=O)O)c1 + O=C(O)CO: ΔH -71.3 kcal/mol
  broken: C-C in CC(=O)Nc1cccc(C(=O)CC(=O)O)c1 79.0, O-O in OO (hydrogen peroxide) 50.1
  formed: C-O in CC(=O)Nc1cccc(C(=O)O)c1 109.8, C-O in O=C(O)CO 90.6